## Reaction thermochemistry, calculated (gas phase, 298.15 K, ±0.7 kcal/mol)

{"reaction": "C=Cc1cc(C#N)ccn1 + Cl -> CC(Cl)c1cc(C#N)ccn1", "type": "addition of hydrogen chloride to the C=C bond", "heat_of_reaction_kcal_per_mol": -13.7}
{"reaction": "C#CNC(=O)C1(N(C)C)CCSC(C(C)C)O1 + ClCl -> C#CNC(=O)C1(N(C)CCl)CCSC(C(C)C)O1 + Cl", "type": "chlorination of a saturated carbon", "heat_of_reaction_kcal_per_mol": -27.8}
{"reaction": "FC(F)(F)c1ccc(C2CSCS2)cc1 + OO -> O=S1CSCC1c1ccc(C(F)(F)F)cc1 + O", "type": "oxidation of the sulfur atom with hydrogen peroxide", "heat_of_reaction_kcal_per_mol": -52.4}
{"reaction": "CN(C)CC=NC[N+](=O)[O-] + ClCl -> CN(C)C(Cl)C=NC[N+](=O)[O-] + Cl", "type": "chlorination of a saturated carbon", "heat_of_reaction_kcal_per_mol": -32.0}
{"reaction": "C#CC1CCCC(C#C)O1 + ClCl -> C#CC1CCCC(Cl)(C#C)O1 + Cl", "type": "chlorination of a saturated carbon", "heat_of_reaction_kcal_per_mol": -30.5}
{"reaction": "COCC(=O)CC=O + CO -> COCC(=O)CC(O)OC", "type": "addition of methanol to the carbonyl group", "heat_of_reaction_kcal_per_mol": -14.3}
{"reaction": "C#CCC(C=C)CC(C)C=C + ClCl -> C#CC(Cl)C(C=C)CC(C)C=C + Cl", "type": "chlorination of a saturated carbon", "heat_of_reaction_kcal_per_mol": -25.6}